# Reaction thermochemistry (calculated, isolated molecules, 298.15 K, from a machine-learned potential, ±3 kJ/mol)

| reaction | type | heat of reaction (kJ/mol) |
| --- | --- | --- |
| NCCCc1cccc(S)c1 + ClCl -> NCCCc1ccc(Cl)c(S)c1 + Cl | chlorination of the aromatic ring | -123 |
| NCCCc1cccc(S)c1 + C -> CCCc1cccc(S)c1 + CN | exchange of groups with methane | 22 |
| NCCCc1cccc([N+](=O)[O-])c1 + O[N+](=O)[O-] -> NCCCc1cc([N+](=O)[O-])ccc1[N+](=O)[O-] + O | nitration of the aromatic ring with nitric acid | -110 |
| NCCCc1cccc([N+](=O)[O-])c1 + 3 [H][H] -> NCCCc1cccc(N)c1 + 2 O | reduction of the nitro group with hydrogen | -454 |
| NCCc1cccc(-c2ccccc2)c1 + ClCl -> NC(Cl)Cc1cccc(-c2ccccc2)c1 + Cl | chlorination of a saturated carbon | -152 |
| NCCc1cccc(-c2ccccc2)c1 + C -> CCc1cccc(-c2ccccc2)c1 + CN | exchange of groups with methane | 23 |
| NCCc1cccc(C2CC2)c1 + ClCl -> NCC(Cl)c1cccc(C2CC2)c1 + Cl | chlorination of a saturated carbon | -127 |
| NCCc1cccc(C2CC2)c1 + O[N+](=O)[O-] -> NCCc1cc(C2CC2)cc([N+](=O)[O-])c1 + O | nitration of the aromatic ring with nitric acid | -127 |
| NCCc1cccc(CO)c1 + ClCl -> NCCc1cccc(CO)c1Cl + Cl | chlorination of the aromatic ring | -125 |
| NCCc1cccc(CO)c1 + O[N+](=O)[O-] -> NCCc1cc(CO)ccc1[N+](=O)[O-] + O | nitration of the aromatic ring with nitric acid | -116 |
| NCCc1cccc(F)c1 + O[N+](=O)[O-] -> NCCc1cc(F)ccc1[N+](=O)[O-] + O | nitration of the aromatic ring with nitric acid | -116 |
| NCCc1cccc(F)c1 + ClCl -> NCCc1cc(F)ccc1Cl + Cl | chlorination of the aromatic ring | -121 |